Tautomers, computed (gas phase, 298.15 K, from a machine-learned potential, ±0.5 kcal/mol)

| tautomer A | tautomer B | ΔH (A to B) (kcal/mol) | ΔG (A to B) (kcal/mol) | B at equilibrium (%) |
| --- | --- | --- | --- | --- |
| C#CC1C(=O)NC(=O)C1OC | C#CC1C(=O)N=C(O)C1OC | 15.5 | 15.6 | <1 |
| C#CC1C(=O)NC(=O)C1OC | C#CC1=C(O)N=C(O)C1OC | 26.1 | 26.0 | <1 |
| C#CC1C(=O)NC(=O)C1OC | C#CC1C(=O)NC(O)=C1OC | 24.3 | 23.6 | <1 |
| C#CC1C(=O)NC(=O)C1OC | C#CC1C(O)=NC(O)=C1OC | 34.1 | 33.6 | <1 |